# Heats of reaction, computed (gas phase, 298.15 K, ±2 to 4 kJ/mol)

| reaction | reaction enthalpy (kJ/mol) | Gibbs energy of reaction (kJ/mol) |
| --- | --- | --- |
| CN=CC1C=C(F)C1 + O ⇌ O=CC1C=C(F)C1 + CN | 23 | 18 |
| O=C(O)C1C=C(F)C1 + O ⇌ O=CC1C=C(F)C1 + OO | 371 | 365 |
| N#CC(O)C1C=C(F)C1 ⇌ O=CC1C=C(F)C1 + C#N | 61 | 15 |
| O=CC1(Cl)C=C(F)C1 + Cl ⇌ O=CC1C=C(F)C1 + ClCl | 125 | 123 |
| COC(O)C1C=C(F)C1 ⇌ O=CC1C=C(F)C1 + CO | 60 | 5 |
| O=CC1CC(O)(F)C1 ⇌ O=CC1C=C(F)C1 + O | 104 | 56 |
| ON=CC1C=C(F)C1 + O ⇌ O=CC1C=C(F)C1 + NO | 59 | 53 |
| O=CC1CC(F)(Br)C1Br ⇌ O=CC1C=C(F)C1 + BrBr | 127 | 80 |
| CSc1cc(NC(=O)CC(F)(F)F)cc([N+](=O)[O-])c1 + O ⇌ CSc1cccc(NC(=O)CC(F)(F)F)c1 + O[N+](=O)[O-] | 124 | 117 |
| CSc1cc(Cl)cc(NC(=O)CC(F)(F)F)c1 + Cl ⇌ CSc1cccc(NC(=O)CC(F)(F)F)c1 + ClCl | 121 | 118 |
| CS(=O)c1cccc(NC(=O)CC(F)(F)F)c1 + O ⇌ CSc1cccc(NC(=O)CC(F)(F)F)c1 + OO | 210 | 204 |
| O=C(CC(F)(F)F)Nc1cccc(SCCl)c1 + Cl ⇌ CSc1cccc(NC(=O)CC(F)(F)F)c1 + ClCl | 108 | 105 |
| CC(F)(F)F + CSc1cccc(NC(C)=O)c1 ⇌ CSc1cccc(NC(=O)CC(F)(F)F)c1 + C | 8 | 19 |
| CSc1cccc(N)c1 + O=C(O)CC(F)(F)F ⇌ CSc1cccc(NC(=O)CC(F)(F)F)c1 + O | -20 | -9 |
| CSc1cccc(NC(=O)C(Cl)C(F)(F)F)c1 + Cl ⇌ CSc1cccc(NC(=O)CC(F)(F)F)c1 + ClCl | 97 | 93 |
| CSc1cccc(NC(=O)CC(F)(F)F)c1Cl + Cl ⇌ CSc1cccc(NC(=O)CC(F)(F)F)c1 + ClCl | 114 | 111 |
| O=C(CCCl)NC1CCCSC1 + Cl ⇌ CCC(=O)NC1CCCSC1 + ClCl | 129 | 122 |
| CCC(=O)O + NC1CCCSC1 ⇌ CCC(=O)NC1CCCSC1 + O | -21 | -15 |
| CCC(=O)NC1CCCS(=O)C1 + O ⇌ CCC(=O)NC1CCCSC1 + OO | 231 | 222 |
| CC + CC(=O)NC1CCCSC1 ⇌ CCC(=O)NC1CCCSC1 + C | -11 | -5 |
| CCC(=O)NC1(Cl)CCCSC1 + Cl ⇌ CCC(=O)NC1CCCSC1 + ClCl | 128 | 123 |
| NC=CCCl + 2 O ⇌ O=[N+]([O-])C=CCCl + 3 [H][H] | 469 | 454 |
| O=[N+]([O-])CC(O)CCl ⇌ O=[N+]([O-])C=CCCl + O | 58 | 9 |
| O=[N+]([O-])C(Br)CCCl ⇌ O=[N+]([O-])C=CCCl + Br | 60 | 15 |
| O=[N+]([O-])CC(Cl)CCl ⇌ O=[N+]([O-])C=CCCl + Cl | 64 | 19 |
| O=[N+]([O-])CC(Br)CCl ⇌ O=[N+]([O-])C=CCCl + Br | 73 | 28 |
| O=[N+]([O-])C=CC(Cl)Cl + Cl ⇌ O=[N+]([O-])C=CCCl + ClCl | 102 | 100 |
| O=[N+]([O-])CCCCl ⇌ O=[N+]([O-])C=CCCl + [H][H] | 135 | 99 |
| O=[N+]([O-])C(Cl)CCCl ⇌ O=[N+]([O-])C=CCCl + Cl | 53 | 8 |
| C=CC(Cc1ccccc1)C(=O)NCC1CC=CCC1 ⇌ C=CCNC(=O)C(C=C)Cc1ccccc1 + C=CC=C | 170 | 104 |
| C=CC(C)Cc1ccccc1 + C=CCNC=O ⇌ C=CCNC(=O)C(C=C)Cc1ccccc1 + C | -44 | -31 |
| C=CCNC(=O)C(Cc1ccccc1)C(C)O ⇌ C=CCNC(=O)C(C=C)Cc1ccccc1 + O | 64 | 14 |
| C=CCNC(=O)C(Cc1ccccc1)C1CC=CCC1 ⇌ C=CCNC(=O)C(C=C)Cc1ccccc1 + C=CC=C | 169 | 104 |
| C=CC(Cc1ccccc1)C(=O)NCCC ⇌ C=CCNC(=O)C(C=C)Cc1ccccc1 + [H][H] | 132 | 94 |
| C=CCNC(=O)C(Cl)(C=C)Cc1ccccc1 + Cl ⇌ C=CCNC(=O)C(C=C)Cc1ccccc1 + ClCl | 121 | 115 |
| C=CC(Cc1ccccc1)C(=O)O + C=CCN ⇌ C=CCNC(=O)C(C=C)Cc1ccccc1 + O | -35 | -28 |
| C=CCNC(=O)C(C=C)Cc1cccc(Cl)c1 + Cl ⇌ C=CCNC(=O)C(C=C)Cc1ccccc1 + ClCl | 121 | 117 |
| Cc1ccc2cc(Cl)c(C(N)=O)nc2c1 + Cl ⇌ Cc1ccc2ccc(C(N)=O)nc2c1 + ClCl | 92 | 89 |
| Cc1cc2nc(C(N)=O)ccc2cc1Cl + Cl ⇌ Cc1ccc2ccc(C(N)=O)nc2c1 + ClCl | 123 | 119 |
| NC(=O)c1ccc2ccc(CCl)cc2n1 + Cl ⇌ Cc1ccc2ccc(C(N)=O)nc2c1 + ClCl | 111 | 108 |
| Cc1ccc2cc([N+](=O)[O-])c(C(N)=O)nc2c1 + O ⇌ Cc1ccc2ccc(C(N)=O)nc2c1 + O[N+](=O)[O-] | 85 | 79 |
| Cc1ccc2ccc(C(=O)O)nc2c1 + N ⇌ Cc1ccc2ccc(C(N)=O)nc2c1 + O | -14 | -15 |
| Cc1ccc2ccc(C)nc2c1 + NC=O ⇌ Cc1ccc2ccc(C(N)=O)nc2c1 + C | -46 | -32 |
| Cc1cc([N+](=O)[O-])c2ccc(C(N)=O)nc2c1 + O ⇌ Cc1ccc2ccc(C(N)=O)nc2c1 + O[N+](=O)[O-] | 109 | 103 |
| NC(=O)C(CCCl)NC(=O)c1ccccc1 ⇌ C=CC(NC(=O)c1ccccc1)C(N)=O + Cl | 71 | 25 |
| CCC(NC(=O)c1ccccc1)C(N)=O ⇌ C=CC(NC(=O)c1ccccc1)C(N)=O + [H][H] | 135 | 98 |
| NC(=O)C(CCBr)NC(=O)c1ccccc1 ⇌ C=CC(NC(=O)c1ccccc1)C(N)=O + Br | 79 | 32 |
| C=CC(N)C(N)=O + O=C(O)c1ccccc1 ⇌ C=CC(NC(=O)c1ccccc1)C(N)=O + O | -21 | -12 |
| CC(O)C(NC(=O)c1ccccc1)C(N)=O ⇌ C=CC(NC(=O)c1ccccc1)C(N)=O + O | 80 | 29 |
| C=CCNC(=O)c1ccccc1 + CC(N)=O ⇌ C=CC(NC(=O)c1ccccc1)C(N)=O + C | -25 | -6 |
| C=CC(NC(=O)c1ccc([N+](=O)[O-])cc1)C(N)=O + O ⇌ C=CC(NC(=O)c1ccccc1)C(N)=O + O[N+](=O)[O-] | 127 | 122 |
| CC(Cl)C(NC(=O)c1ccccc1)C(N)=O ⇌ C=CC(NC(=O)c1ccccc1)C(N)=O + Cl | 79 | 32 |